Bond dissociation enthalpy by substituent, calculated (gas phase, 298.15 K, from a machine-learned potential, ±0.5 kcal/mol)

| substituent | molecule | product | bond dissociation enthalpy (kcal/mol) |
| --- | --- | --- | --- |
| tert-butyl | CC(C)(C)CNc1cccc(F)c1 | CC(C)(C)C[NH] + Fc1c[c]ccc1 | 100.2 |
| carbamoyl | NC(=O)CNc1cccc(F)c1 | [NH]CC(N)=O + Fc1c[c]ccc1 | 100.4 |
| hydroxymethyl | OCCNc1cccc(F)c1 | [NH]CCO + Fc1c[c]ccc1 | 100.5 |
| methylthio | CSCNc1cccc(F)c1 | CSC[NH] + Fc1c[c]ccc1 | 100.7 |
| amino | NCNc1cccc(F)c1 | [NH]CN + Fc1c[c]ccc1 | 101.0 |
| isopropyl | CC(C)CNc1cccc(F)c1 | CC(C)C[NH] + Fc1c[c]ccc1 | 101.0 |
| trifluoromethyl | Fc1cccc(NCC(F)(F)F)c1 | Fc1c[c]ccc1 + [NH]CC(F)(F)F | 101.1 |
| ethyl | CCCNc1cccc(F)c1 | CCC[NH] + Fc1c[c]ccc1 | 101.1 |
| methyl | CCNc1cccc(F)c1 | CC[NH] + Fc1c[c]ccc1 | 101.2 |
| H | CNc1cccc(F)c1 | C[NH] + Fc1c[c]ccc1 | 101.3 |
| ethynyl | C#CCNc1cccc(F)c1 | C#CC[NH] + Fc1c[c]ccc1 | 101.3 |
| mercapto | Fc1cccc(NCS)c1 | Fc1c[c]ccc1 + [NH]CS | 101.3 |
| cyano | N#CCNc1cccc(F)c1 | N#CC[NH] + Fc1c[c]ccc1 | 101.4 |
| carboxy | O=C(O)CNc1cccc(F)c1 | [NH]CC(=O)O + Fc1c[c]ccc1 | 101.4 |
| dimethylamino | CN(C)CNc1cccc(F)c1 | CN(C)C[NH] + Fc1c[c]ccc1 | 101.4 |
| hydroxy | OCNc1cccc(F)c1 | [NH]CO + Fc1c[c]ccc1 | 101.5 |
| methoxycarbonyl | COC(=O)CNc1cccc(F)c1 | COC(=O)C[NH] + Fc1c[c]ccc1 | 101.6 |
| cyclopropyl | Fc1cccc(NCC2CC2)c1 | Fc1c[c]ccc1 + [NH]CC1CC1 | 101.6 |
| vinyl | C=CCNc1cccc(F)c1 | C=CC[NH] + Fc1c[c]ccc1 | 101.6 |
| nitro | O=[N+]([O-])CNc1cccc(F)c1 | [NH]C[N+](=O)[O-] + Fc1c[c]ccc1 | 101.8 |
| phenyl | Fc1cccc(NCc2ccccc2)c1 | Fc1c[c]ccc1 + [NH]Cc1ccccc1 | 101.8 |
| methylsulfonyl | CS(=O)(=O)CNc1cccc(F)c1 | CS(=O)(=O)C[NH] + Fc1c[c]ccc1 | 101.9 |
| formyl | O=CCNc1cccc(F)c1 | [NH]CC=O + Fc1c[c]ccc1 | 101.9 |
| aminomethyl | NCCNc1cccc(F)c1 | [NH]CCN + Fc1c[c]ccc1 | 102.1 |
| acetyl | CC(=O)CNc1cccc(F)c1 | CC(=O)C[NH] + Fc1c[c]ccc1 | 102.1 |
| fluoro | FCNc1cccc(F)c1 | [NH]CF + Fc1c[c]ccc1 | 102.3 |
| methoxy | COCNc1cccc(F)c1 | COC[NH] + Fc1c[c]ccc1 | 102.3 |
| benzyl | Fc1cccc(NCCc2ccccc2)c1 | Fc1c[c]ccc1 + [NH]CCc1ccccc1 | 102.7 |
| chloro | Fc1cccc(NCCl)c1 | Fc1c[c]ccc1 + [NH]CCl | 103.0 |
| acetamido | CC(=O)NCNc1cccc(F)c1 | CC(=O)NC[NH] + Fc1c[c]ccc1 | 103.0 |
| bromo | Fc1cccc(NCBr)c1 | Fc1c[c]ccc1 + [NH]CBr | 103.8 |
| acetoxy | CC(=O)OCNc1cccc(F)c1 | CC(=O)OC[NH] + Fc1c[c]ccc1 | 104.7 |